Bond dissociation enthalpy by substituent, calculated (gas phase, 298.15 K, ±3 kJ/mol):

substituent	molecule	product	bond dissociation enthalpy (kJ/mol)
cyclopropyl	CC(=O)c1cc(C2CC2)no1	CC(=O)c1[c]c(C2CC2)no1 + [H]	509.5
isopropyl	CC(=O)c1cc(C(C)C)no1	CC(=O)c1[c]c(C(C)C)no1 + [H]	509.7
ethyl	CCc1cc(C(C)=O)on1	CCc1[c]c(C(C)=O)on1 + [H]	510.2
amino	CC(=O)c1cc(N)no1	CC(=O)c1[c]c(N)no1 + [H]	511.3
benzyl	CC(=O)c1cc(Cc2ccccc2)no1	CC(=O)c1[c]c(Cc2ccccc2)no1 + [H]	512.3
H	CC(=O)c1ccno1	CC(=O)c1[c]cno1 + [H]	512.8
methoxymethyl	COCc1cc(C(C)=O)on1	COCc1[c]c(C(C)=O)on1 + [H]	513.7
acetamido	CC(=O)Nc1cc(C(C)=O)on1	CC(=O)Nc1[c]c(C(C)=O)on1 + [H]	514.9
hydroxy	CC(=O)c1cc(O)no1	CC(=O)c1[c]c(O)no1 + [H]	516.6
bromo	CC(=O)c1cc(Br)no1	CC(=O)c1[c]c(Br)no1 + [H]	517.3
formyl	CC(=O)c1cc(C=O)no1	CC(=O)c1[c]c(C=O)no1 + [H]	518.8
trifluoromethyl	CC(=O)c1cc(C(F)(F)F)no1	CC(=O)c1[c]c(C(F)(F)F)no1 + [H]	518.8